# Calculated isomers (gas phase, 298.15 K, machine-learned potential, ±1 kJ/mol)

## C14H20N6O3

isomer: relative enthalpy (kJ/mol)
- CCC(=O)c1cnnn1CNC(=O)[C@]1(C#N)CCC[C@@H](NO)C1: 6
- CCC(=O)c1cnnn1CNC(=O)[C@]1(C#N)CCC[C@H](NO)C1: 0

## C5H6N2O2

- N#CCC(=O)/C=C(\N)O: 22
- N#CCC(=O)/C=C(/N)O: 0

## C12H13ClO3

- O=C1OC[C@H](CCO)[C@@H]1c1ccc(Cl)cc1: 8
- O=C1OC[C@H](CCO)[C@H]1c1ccc(Cl)cc1: 0

## C10H12O3

- CC(=O)O/C=C/C=C\C=C/[C@H]1CO1: 13
- CC(=O)O/C=C/C=C/C=C\[C@H]1CO1: 7
- CC(=O)O/C=C/C=C\C=C\[C@H]1CO1: 6
- CC(=O)O/C=C/C=C/C=C/[C@H]1CO1: 0